Computed isomers (gas phase, 298.15 K, machine-learned potential, ±1.3 kJ/mol)

C9H16N6O2S

isomer	relative enthalpy (kJ/mol)
C[C@@]1(C(N)=O)CNC[C@@](NN)(Sc2cnon2)C1	11
C[C@@]1(C(N)=O)CNC[C@](NN)(Sc2cnon2)C1	0

C16H23N3O

isomer	relative enthalpy (kJ/mol)
O=C(N[C@@H]1CC[C@@H]2CCCCCC[C@@H]21)c1ccnnc1	8
O=C(N[C@@H]1CC[C@H]2CCCCCC[C@H]21)c1ccnnc1	8
O=C(N[C@@H]1CC[C@@H]2CCCCCC[C@H]21)c1ccnnc1	1
O=C(N[C@@H]1CC[C@H]2CCCCCC[C@@H]21)c1ccnnc1	0

C17H24N6

isomer	relative enthalpy (kJ/mol)
Cc1nc(/N=C\[C@@H]2CCNC[C@@H](NN)CN2)cc2ccccc12	18
Cc1nc(/N=C\[C@@H]2CCNC[C@H](NN)CN2)cc2ccccc12	13
Cc1nc(/N=C/[C@@H]2CCNC[C@@H](NN)CN2)cc2ccccc12	2
Cc1nc(/N=C/[C@@H]2CCNC[C@H](NN)CN2)cc2ccccc12	0

C15H27N3O5

isomer	relative enthalpy (kJ/mol)
CN([C@@H]1CCOO1)[C@H]1OCC[C@@H]1[C@@H](O)[C@]12NCCC[C@@H]1NCO2	44
CN([C@@H]1CCOO1)[C@@H]1OCC[C@H]1[C@@H](O)[C@]12NCCC[C@@H]1NCO2	36
CN([C@@H]1CCOO1)[C@@H]1OCC[C@@H]1[C@@H](O)[C@@]12NCCC[C@H]1NCO2	33
CN([C@@H]1CCOO1)[C@@H]1OCC[C@H]1[C@@H](O)[C@@]12NCCC[C@@H]1NCO2	0